Conformers of NC(=O)[C@@H]1NC[C@H]2CCCOCC[C@@H]2[C@@H]2OCC[C@]12C(F)(F)F, computed (isolated molecules, atoms numbered as in the SMILES, hydrogens last, from a machine-learned potential, ±0.4 kJ/mol)

{"conformer": "1", "shape": "H24-N1-C2-O3 166°; N1-C2-C4-N5 -133°; C18-C19-C20-F21 178°", "delta_e_kj_per_mol": 0.0}
{"conformer": "2", "shape": "H24-N1-C2-O3 168°; N1-C2-C4-N5 -126°; C18-C19-C20-F21 58°", "delta_e_kj_per_mol": 2.4}
{"conformer": "3", "shape": "H24-N1-C2-O3 169°; N1-C2-C4-N5 -125°; C18-C19-C20-F21 58°", "delta_e_kj_per_mol": 3.9}
{"conformer": "4", "shape": "H24-N1-C2-O3 162°; N1-C2-C4-N5 44°; C18-C19-C20-F21 -63°", "delta_e_kj_per_mol": 6.8}